Geometry, computed (gas phase, Å, at the energy minimum):

ClC(Cl)c1ccccc1, C7H6Cl2

Rotational constants (GHz): 2.083, 0.739, 0.685

15
ClC(Cl)c1ccccc1 C7H6Cl2
Cl 0.9369 3.0541 0.6808
C 1.3775 1.3550 0.9807
Cl 3.0530 1.0732 0.4482
C 0.4236 0.4155 0.3138
C 0.2743 0.4059 -1.0721
C -0.6168 -0.4756 -1.6637
C -1.3628 -1.3519 -0.8773
C -1.2146 -1.3422 0.5025
C -0.3205 -0.4570 1.0984
H 1.3735 1.2236 2.0560
H 0.8571 1.0865 -1.6774
H -0.7311 -0.4834 -2.7380
H -2.0556 -2.0384 -1.3423
H -1.7910 -2.0191 1.1165
H -0.2035 -0.4463 2.1740

C1C[C@H]2CO[C@H]3NCO[C@]23C1, C8H13NO2

Rotational constants (GHz): 1.942, 1.140, 0.945

24
C1C[C@H]2CO[C@H]3NCO[C@]23C1 C8H13NO2
C 1.2795 -0.8019 1.4744
C 1.1197 0.6962 1.7427
C 0.4518 1.1913 0.4672
C 1.4339 1.1322 -0.7646
O 0.9842 0.0953 -1.6755
C -0.3900 0.1571 -1.4425
N -1.3345 -0.8144 -1.9396
C -2.4573 -0.4561 -1.0603
O -1.9497 0.1903 0.1605
C -0.5392 0.0941 0.0520
C -0.0135 -1.1804 0.7454
H 2.1397 -0.9759 0.8275
H 1.4308 -1.3808 2.3834
H 0.4546 0.8603 2.5928
H 2.0644 1.1977 1.9536
H -0.0027 2.1757 0.5499
H 2.4532 0.8880 -0.4772
H 1.4293 2.0844 -1.2980
H -0.7713 1.1381 -1.7657
H -1.0062 -1.7420 -1.6936
H -3.0312 -1.3407 -0.7945
H -3.0952 0.2755 -1.5502
H -0.7824 -1.4743 1.4602
H 0.1319 -2.0098 0.0523

C1C[C@H]2CO[C@H]3NCO[C@@]23C1, C8H13NO2

Rotational constants (GHz): 1.945, 1.162, 0.953

24
C1C[C@H]2CO[C@H]3NCO[C@@]23C1 C8H13NO2
C -0.6660 1.9887 -1.1218
C 0.8215 1.5140 -1.1318
C 0.6794 0.0096 -0.9805
C 1.6589 -0.9806 -0.4014
O 0.8030 -2.0720 -0.0025
C -0.5298 -1.5910 0.3051
N -0.8402 -1.6361 1.7046
C -0.0452 -0.5514 2.2646
O -0.0915 0.4634 1.2819
C -0.4646 -0.1046 0.0109
C -1.5194 0.7913 -0.6026
H -0.9887 2.2853 -2.1184
H -0.7836 2.8538 -0.4735
H 1.3431 1.8110 -2.0391
H 1.3545 1.9270 -0.2775
H 0.3082 -0.4091 -1.9224
H 2.3816 -1.3803 -1.1084
H 2.1856 -0.5674 0.4627
H -1.2383 -2.1729 -0.2781
H -0.5964 -2.5320 2.1058
H -0.4853 -0.1698 3.1839
H 0.9965 -0.8442 2.4460
H -2.2726 1.0892 0.1216
H -2.0106 0.2781 -1.4292

C1C[C@H]2CO[C@@H]3NCO[C@@]23C1, C8H13NO2

Rotational constants (GHz): 1.680, 1.255, 0.878

24
C1C[C@H]2CO[C@@H]3NCO[C@@]23C1 C8H13NO2
C -2.1019 -0.7045 -0.2587
C -1.1108 -1.2159 -1.3756
C 0.1786 -1.1169 -0.5840
C 1.6965 -1.3426 -0.6885
O 2.1392 -0.7745 0.5949
C 1.4758 0.4625 0.4867
N 1.4536 1.6134 1.3650
C 0.5359 2.4030 0.4935
O -0.2002 1.5161 -0.4399
C 0.0305 0.2160 0.1413
C -1.2480 -0.0983 0.9190
H -2.7536 0.0652 -0.6648
H -2.7327 -1.5160 0.0992
H -1.3599 -2.2217 -1.7069
H -1.1211 -0.5494 -2.2359
H -0.0060 -1.7910 0.2601
H 1.9825 -2.3889 -0.6925
H 2.1978 -0.8095 -1.4992
H 1.8618 0.8890 -0.4491
H 0.9548 1.3702 2.2153
H -0.1728 2.9592 1.1034
H 1.1158 3.0745 -0.1324
H -1.7222 0.7878 1.3357
H -1.0939 -0.8276 1.7133

CCN1CC[C@H](Cc2ccccc2)CC1=O, C14H19NO

Rotational constants (GHz): 1.266, 0.233, 0.222

35
CCN1CC[C@H](Cc2ccccc2)CC1=O C14H19NO
C 3.8614 -2.2865 0.6385
C 2.8682 -2.1720 1.7849
N 1.5744 -1.6596 1.3558
C 1.4700 -0.2164 1.1882
C 0.0388 0.2454 1.0105
C -0.6313 -0.5652 -0.0853
C -2.0441 -0.0750 -0.4106
C -2.0621 1.3169 -0.9798
C -2.4315 2.4135 -0.2028
C -2.4048 3.7023 -0.7277
C -2.0048 3.9112 -2.0420
C -1.6358 2.8241 -2.8289
C -1.6660 1.5398 -2.3000
C -0.6480 -2.0214 0.3531
C 0.6784 -2.5565 0.8549
O 0.9048 -3.7585 0.8469
H 4.8176 -2.6623 1.0009
H 3.4815 -2.9782 -0.1109
H 4.0372 -1.3197 0.1675
H 3.2443 -1.4988 2.5565
H 2.7003 -3.1491 2.2293
H 1.9135 0.2499 2.0693
H 2.0622 0.1027 0.3232
H -0.5140 0.1108 1.9453
H 0.0368 1.3098 0.7731
H -0.0239 -0.4758 -0.9937
H -2.6492 -0.1115 0.4993
H -2.4982 -0.7681 -1.1229
H -2.7471 2.2560 0.8209
H -2.6977 4.5407 -0.1112
H -1.9840 4.9107 -2.4522
H -1.3314 2.9771 -3.8548
H -1.3844 0.6968 -2.9192
H -0.9667 -2.6868 -0.4477
H -1.3640 -2.1462 1.1715

CC(C)[C@]1(OCCO[C@@H]2CCC[C@H](C)C2)OCCCS1, C16H30O3S

Rotational constants (GHz): 0.608, 0.155, 0.143

50
CC(C)[C@]1(OCCO[C@@H]2CCC[C@H](C)C2)OCCCS1 C16H30O3S
C -0.8778 1.9780 -3.7180
C 0.5716 2.0206 -3.2541
C 1.5211 2.0295 -4.4444
C 0.8767 0.8852 -2.2721
O -0.0411 0.8516 -1.2062
C -0.0712 2.0101 -0.3812
C -0.6374 1.5859 0.9488
O 0.3053 0.7627 1.6053
C -0.2086 -0.4038 2.2427
C -0.7433 -1.4322 1.2551
C -1.1669 -2.6981 1.9950
C -2.1926 -2.3825 3.0781
C -1.6661 -1.3470 4.0680
C -2.6950 -1.0236 5.1406
C -1.2330 -0.0851 3.3226
O 2.1833 1.0827 -1.8248
C 2.6758 0.0143 -1.0104
C 3.1759 -1.1343 -1.8886
C 2.4415 -1.1443 -3.2252
S 0.6791 -0.7956 -3.0153
H -1.0923 2.8437 -4.3439
H -1.5727 1.9750 -2.8805
H -1.0584 1.0803 -4.3099
H 0.7387 2.9394 -2.6830
H 1.3038 2.8870 -5.0806
H 1.3871 1.1270 -5.0422
H 2.5591 2.0926 -4.1254
H -0.7074 2.7838 -0.8234
H 0.9359 2.4070 -0.2474
H -0.8454 2.4748 1.5531
H -1.5802 1.0640 0.7772
H 0.6729 -0.8310 2.7293
H 0.0177 -1.6452 0.5037
H -1.6048 -1.0255 0.7192
H -0.2887 -3.1600 2.4566
H -1.5697 -3.4245 1.2886
H -3.1026 -1.9891 2.6113
H -2.4790 -3.2917 3.6110
H -0.7791 -1.7705 4.5539
H -2.3026 -0.3035 5.8591
H -3.5916 -0.5935 4.6906
H -2.9913 -1.9200 5.6856
H -0.8098 0.6436 4.0179
H -2.1190 0.3723 2.8694
H 3.4764 0.4443 -0.4143
H 1.8824 -0.3088 -0.3382
H 4.2463 -1.0364 -2.0771
H 3.0144 -2.0780 -1.3662
H 2.4963 -2.1205 -3.7037
H 2.8661 -0.4105 -3.9064